# Bond lengths and angles, calculated (isolated molecules, atoms numbered as in the SMILES, hydrogens last)

## COC(=O)C[C@H](C)OC(C)=O

bond	length (Å)
C1-O2	1.432
O2-C3	1.342
C3=O4	1.204
C3-C5	1.507
C5-C6	1.512
C6-C7	1.513
C6-O8	1.444
O8-C9	1.347
C9-C10	1.499
C9=O11	1.203

angle	value (degrees)
C1-O2-C3	114.4
O2-C3-O4	123.6
O2-C3-C5	111.2
O4-C3-C5	125.2
C3-C5-C6	112.0
C5-C6-C7	112.5
C5-C6-O8	105.1
C7-C6-O8	110.0
C6-O8-C9	116.0
O8-C9-C10	110.7
O8-C9-O11	123.8
C10-C9-O11	125.6

## C[S@](=O)[C@H]1N[C@H]1c1ccncc1

bond	length (Å)
C1-S2	1.797
S2=O3	1.486
S2-C4	1.809
C4-N5	1.457
N5-C6	1.470
C6-C7	1.491
C7:C8	1.389
C8:C9	1.389
C9:N10	1.335
N10:C11	1.335
C11:C12	1.389
C6-C4	1.480
C12:C7	1.392

angle	value (degrees)
C1-S2-O3	106.4
C1-S2-C4	94.9
O3-S2-C4	104.7
S2-C4-N5	115.3
S2-C4-C6	117.8
N5-C4-C6	60.1
C4-N5-C6	60.7
N5-C6-C7	122.0
N5-C6-C4	59.2
C7-C6-C4	122.2
C6-C7-C8	122.1
C6-C7-C12	120.2
C8-C7-C12	117.7
C7-C8-C9	118.9

## CS(=O)(=O)[C@H]1O[C@@H]1c1ccc(Cl)cc1

bond	length (Å)
C1-S2	1.762
S2=O3	1.432
S2=O4	1.432
S2-C5	1.779
C5-O6	1.414
O6-C7	1.436
C7-C8	1.482
C8:C9	1.392
C9:C10	1.389
C10:C11	1.388
C11-Cl12	1.729
C11:C13	1.390
C13:C14	1.388
C7-C5	1.468
C14:C8	1.393

angle	value (degrees)
C1-S2-O3	108.1
C1-S2-O4	109.3
C1-S2-C5	102.4
O3-S2-O4	120.9
O3-S2-C5	108.2
O4-S2-C5	106.4
S2-C5-O6	115.1
S2-C5-C7	118.4
O6-C5-C7	59.7
C5-O6-C7	62.0
O6-C7-C8	117.1
O6-C7-C5	58.2
C8-C7-C5	120.9
C7-C8-C9	119.2

## OC[C@H]1C[C@@H](Br)CO1

bond	length (Å)
O1-C2	1.410
C2-C3	1.511
C3-C4	1.543
C4-C5	1.530
C5-Br6	1.953
C5-C7	1.518
C7-O8	1.412
O8-C3	1.430

angle	value (degrees)
O1-C2-C3	112.0
C2-C3-C4	114.9
C2-C3-O8	107.2
C4-C3-O8	105.9
C3-C4-C5	104.1
C4-C5-Br6	111.7
C4-C5-C7	102.5
Br6-C5-C7	109.7
C5-C7-O8	104.5
C7-O8-C3	106.5